Reaction enthalpies from bond strengths (computed, gas phase, 298.15 K, bond dissociation enthalpies in kcal/mol, machine-learned potential, ±0.4 kcal/mol)

N#CC1=CC(N)C1 + [H][H] → N + N#CC1=CCC1: ΔH -16.2 kcal/mol
  broken: N-C in N#CC1=CC(N)C1 74.8, H-H in [H][H] 104.1
  formed: N-H in N 107.2, C-H in N#CC1=CCC1 87.9

NC(=O)C1=CC(F)C1 + [H][H] → NC=O + FC1C=CC1: ΔH -1.6 kcal/mol
  broken: C-C in NC(=O)C1=CC(F)C1 100.1, H-H in [H][H] 104.1
  formed: C-H in NC=O 93.8, C-H in FC1C=CC1 112.0